Enthalpies of homolysis (calculated, isolated molecules, 298.15 K, ±2 kJ/mol):

CC(=O)Nc1cccc(C(F)(F)F)n1

bond  radicals formed                                      enthalpy of homolysis (kJ/mol)
C-N   acetyl radical (C[C]=O) + [NH]c1cccc(C(F)(F)F)n1     371.8
C-C   methyl radical ([CH3]) + O=[C]Nc1cccc(C(F)(F)F)n1    373.9
C-H   [CH2]C(=O)Nc1cccc(C(F)(F)F)n1 + hydrogen atom ([H])  410.2
C-C   CC(=O)Nc1ccc[c]n1 + F[C](F)F                         440.0
N-H   CC(=O)[N]c1cccc(C(F)(F)F)n1 + hydrogen atom ([H])    445.9
C-N   CC([NH])=O + FC(F)(F)c1ccc[c]n1                      468.9
C-H   CC(=O)Nc1c[c]cc(C(F)(F)F)n1 + hydrogen atom ([H])    472.9
C-H   CC(=O)Nc1[c]ccc(C(F)(F)F)n1 + hydrogen atom ([H])    479.2
C-H   CC(=O)Nc1cc[c]c(C(F)(F)F)n1 + hydrogen atom ([H])    483.7
C-F   CC(=O)Nc1cccc([C](F)F)n1 + fluorine atom ([F])       499.2

C=Cc1cccc(C(=O)NC)c1

bond  radicals formed                                  enthalpy of homolysis (kJ/mol)
C-N   C=Cc1cccc(C([NH])=O)c1 + methyl radical ([CH3])  390.0
C-H   [CH2]NC(=O)c1cccc(C=C)c1 + hydrogen atom ([H])   390.4
C-N   C=Cc1cccc([C]=O)c1 + C[NH]                       402.2
C-C   C=Cc1c[c]ccc1 + CN[C]=O                          422.8
C-H   C=[C]c1cccc(C(=O)NC)c1 + hydrogen atom ([H])     433.1
N-H   C=Cc1cccc(C(=O)[N]C)c1 + hydrogen atom ([H])     442.6
C-H   C=Cc1[c]c(C(=O)NC)ccc1 + hydrogen atom ([H])     461.7
C-H   [CH]=Cc1cccc(C(=O)NC)c1 + hydrogen atom ([H])    464.0
C-H   C=Cc1cc[c]c(C(=O)NC)c1 + hydrogen atom ([H])     464.5
C-H   C=Cc1[c]ccc(C(=O)NC)c1 + hydrogen atom ([H])     470.3
C-H   C=Cc1c[c]cc(C(=O)NC)c1 + hydrogen atom ([H])     471.9
C-C   vinyl radical ([CH]=C) + CNC(=O)c1c[c]ccc1       485.6

O=C(O)c1nc(Cl)c[nH]1

bond  radicals formed                                enthalpy of homolysis (kJ/mol)
N-H   O=C(O)C1=NC(Cl)=C[N]1 + hydrogen atom ([H])    416.6
C-Cl  O=C(O)c1n[c]c[nH]1 + chlorine atom ([Cl])      417.9
C-O   O=[C]c1nc(Cl)c[nH]1 + hydroxyl radical ([OH])  469.7
C-C   O=[C]O + Clc1c[nH][c]n1                        472.8
O-H   [O]C(=O)c1nc(Cl)c[nH]1 + hydrogen atom ([H])   476.6
C-H   O=C(O)c1nc(Cl)[c][nH]1 + hydrogen atom ([H])   513.3

C#CC(N)C(=O)NCSC

bond  radicals formed                             enthalpy of homolysis (kJ/mol)
C-S   C#CC(N)C(=O)N[CH2] + C[S]                   282.6
C-C   C#C[CH]N + CSCN[C]=O                        291.3
C-N   C#C[CH]C(=O)NCSC + amino radical ([NH2])    296.7
C-H   C#C[C](N)C(=O)NCSC + hydrogen atom ([H])    298.9
C-S   C#CC(N)C(=O)NC[S] + methyl radical ([CH3])  315.6
C-N   C#CC(N)C([NH])=O + [CH2]SC                  381.4
C-H   C#CC(N)C(=O)N[CH]SC + hydrogen atom ([H])   384.4
C-H   C#CC(N)C(=O)NCS[CH2] + hydrogen atom ([H])  396.1
C-N   C#CC(N)[C]=O + CSC[NH]                      415.9
N-H   C#CC([NH])C(=O)NCSC + hydrogen atom ([H])   425.7
C-C   [C]#C + CSCNC(=O)[CH]N                      438.3
N-H   C#CC(N)C(=O)[N]CSC + hydrogen atom ([H])    457.8
C-H   [C]#CC(N)C(=O)NCSC + hydrogen atom ([H])    559.1

NCC(C=O)CC1CC1

bond  radicals formed                            enthalpy of homolysis (kJ/mol)
C-C   [CH2]N + O=C[CH]CC1CC1                     304.4
C-C   NC[CH]C=O + [CH2]C1CC1                     326.0
C-C   NC[CH]CC1CC1 + formyl radical ([CH]=O)     349.9
C-N   amino radical ([NH2]) + [CH2]C(C=O)CC1CC1  361.4
C-H   NC[C](C=O)CC1CC1 + hydrogen atom ([H])     369.1
C-H   NCC([C]=O)CC1CC1 + hydrogen atom ([H])     373.7
C-H   N[CH]C(C=O)CC1CC1 + hydrogen atom ([H])    383.5
C-H   NCC([CH]C1CC1)C=O + hydrogen atom ([H])    401.3
C-C   [CH2]C(C=O)CN + [CH]1CC1                   410.3
N-H   [NH]CC(C=O)CC1CC1 + hydrogen atom ([H])    425.2
C-H   NCC(C=O)C[C]1CC1 + hydrogen atom ([H])     443.4
C-H   NCC(C=O)CC1[CH]C1 + hydrogen atom ([H])    455.8

SCC#CCc1ccccc1

bond  radicals formed                              enthalpy of homolysis (kJ/mol)
C-S   sulfanyl radical ([SH]) + [CH2]C#CCc1ccccc1  255.8
C-H   SCC#C[CH]c1ccccc1 + hydrogen atom ([H])      328.5
C-H   S[CH]C#CCc1ccccc1 + hydrogen atom ([H])      349.4
S-H   [S]CC#CCc1ccccc1 + hydrogen atom ([H])       364.0
C-C   [CH2]C#CCS + phenyl radical ([c]1ccccc1)     377.1
C-C   [C]#CCS + benzyl radical ([CH2]c1ccccc1)     467.5
C-H   SCC#CCc1c[c]ccc1 + hydrogen atom ([H])       471.2
C-H   SCC#CCc1[c]cccc1 + hydrogen atom ([H])       472.3
C-H   SCC#CCc1cc[c]cc1 + hydrogen atom ([H])       472.6
C-C   [CH2]S + [C]#CCc1ccccc1                      486.6

COC(=O)c1cccc(Cc2ccccc2)c1

bond  radicals formed                                       enthalpy of homolysis (kJ/mol)
C-H   COC(=O)c1cccc([CH]c2ccccc2)c1 + hydrogen atom ([H])   348.6
C-O   methyl radical ([CH3]) + [O]C(=O)c1cccc(Cc2ccccc2)c1  365.7
C-C   [CH2]c1cccc(C(=O)OC)c1 + phenyl radical ([c]1ccccc1)  380.4
C-C   COC(=O)c1c[c]ccc1 + benzyl radical ([CH2]c1ccccc1)    381.0
C-H   [CH2]OC(=O)c1cccc(Cc2ccccc2)c1 + hydrogen atom ([H])  414.6
C-O   methoxy radical (C[O]) + O=[C]c1cccc(Cc2ccccc2)c1     420.4
C-C   CO[C]=O + [c]1cccc(Cc2ccccc2)c1                       451.1
C-H   COC(=O)c1cccc(Cc2c[c]ccc2)c1 + hydrogen atom ([H])    470.8
C-H   COC(=O)c1cccc(Cc2[c]cccc2)c1 + hydrogen atom ([H])    471.2
C-H   COC(=O)c1c[c]cc(Cc2ccccc2)c1 + hydrogen atom ([H])    471.7
C-H   COC(=O)c1cc[c]c(Cc2ccccc2)c1 + hydrogen atom ([H])    472.2
C-H   COC(=O)c1cccc(Cc2cc[c]cc2)c1 + hydrogen atom ([H])    472.4
C-H   COC(=O)c1[c]c(Cc2ccccc2)ccc1 + hydrogen atom ([H])    475.5
C-H   COC(=O)c1[c]ccc(Cc2ccccc2)c1 + hydrogen atom ([H])    476.5

NN(C1NCNCC1C(F)(F)F)C(F)(F)F

bond  radicals formed                                        enthalpy of homolysis (kJ/mol)
C-N   N[N]C(F)(F)F + FC(F)(F)C1[CH]NCNC1                     257.7
N-N   amino radical ([NH2]) + FC(F)(F)[N]C1NCNCC1C(F)(F)F    287.7
C-N   N[N]C1NCNCC1C(F)(F)F + F[C](F)F                        328.3
N-H   [NH]N(C1NCNCC1C(F)(F)F)C(F)(F)F + hydrogen atom ([H])  360.4
C-H   NN(C1NCN[CH]C1C(F)(F)F)C(F)(F)F + hydrogen atom ([H])  386.2
C-H   NN(C1N[CH]NCC1C(F)(F)F)C(F)(F)F + hydrogen atom ([H])  390.7
C-H   NN([C]1NCNCC1C(F)(F)F)C(F)(F)F + hydrogen atom ([H])   396.2
N-H   NN(C1[N]CNCC1C(F)(F)F)C(F)(F)F + hydrogen atom ([H])   401.8
N-H   NN(C1NC[N]CC1C(F)(F)F)C(F)(F)F + hydrogen atom ([H])   407.1
C-C   NN(C1[CH]CNCN1)C(F)(F)F + F[C](F)F                     422.6
C-H   NN(C1NCNC[C]1C(F)(F)F)C(F)(F)F + hydrogen atom ([H])   424.6
C-F   NN([C](F)F)C1NCNCC1C(F)(F)F + fluorine atom ([F])      521.8
C-F   NN(C1NCNCC1[C](F)F)C(F)(F)F + fluorine atom ([F])      529.8